# Effects of one substituent, calculated (gas phase, 298.15 K, from a machine-learned potential, ±2 kJ/mol)

## Bond dissociation enthalpy

| substituent | molecule | product | bond dissociation enthalpy (kJ/mol) |
| --- | --- | --- | --- |
| cyclopropyl | CC(=O)OC(C)CC1CC1 | [CH2]C(CC1CC1)OC(C)=O + [H] | 430 |
| H | CC(=O)OC(C)C | [CH2]C(C)OC(C)=O + [H] | 430 |
| dimethylamino | CC(=O)OC(C)CN(C)C | [CH2]C(CN(C)C)OC(C)=O + [H] | 430 |
| methyl | CCC(C)OC(C)=O | [CH2]C(CC)OC(C)=O + [H] | 431 |
| ethyl | CCCC(C)OC(C)=O | [CH2]C(CCC)OC(C)=O + [H] | 431 |
| acetyl | CC(=O)CC(C)OC(C)=O | [CH2]C(CC(C)=O)OC(C)=O + [H] | 431 |
| benzyl | CC(=O)OC(C)CCc1ccccc1 | [CH2]C(CCc1ccccc1)OC(C)=O + [H] | 431 |
| isopropyl | CC(=O)OC(C)CC(C)C | [CH2]C(CC(C)C)OC(C)=O + [H] | 431 |
| acetoxy | CC(=O)OCC(C)OC(C)=O | [CH2]C(COC(C)=O)OC(C)=O + [H] | 431 |
| aminomethyl | CC(=O)OC(C)CCN | [CH2]C(CCN)OC(C)=O + [H] | 431 |
| methylthio | CSCC(C)OC(C)=O | [CH2]C(CSC)OC(C)=O + [H] | 431 |
| mercapto | CC(=O)OC(C)CS | [CH2]C(CS)OC(C)=O + [H] | 431 |
| phenyl | CC(=O)OC(C)Cc1ccccc1 | [CH2]C(Cc1ccccc1)OC(C)=O + [H] | 431 |
| methoxycarbonyl | COC(=O)CC(C)OC(C)=O | [CH2]C(CC(=O)OC)OC(C)=O + [H] | 431 |
| formyl | CC(=O)OC(C)CC=O | [CH2]C(CC=O)OC(C)=O + [H] | 431 |
| methoxy | COCC(C)OC(C)=O | [CH2]C(COC)OC(C)=O + [H] | 431 |
| tert-butyl | CC(=O)OC(C)CC(C)(C)C | [CH2]C(CC(C)(C)C)OC(C)=O + [H] | 431 |
| carboxy | CC(=O)OC(C)CC(=O)O | [CH2]C(CC(=O)O)OC(C)=O + [H] | 431 |
| vinyl | C=CCC(C)OC(C)=O | [CH2]C(CC=C)OC(C)=O + [H] | 432 |
| hydroxy | CC(=O)OC(C)CO | [CH2]C(CO)OC(C)=O + [H] | 432 |
| acetamido | CC(=O)NCC(C)OC(C)=O | [CH2]C(CNC(C)=O)OC(C)=O + [H] | 432 |
| hydroxymethyl | CC(=O)OC(C)CCO | [CH2]C(CCO)OC(C)=O + [H] | 432 |
| chloro | CC(=O)OC(C)CCl | [CH2]C(CCl)OC(C)=O + [H] | 432 |
| nitro | CC(=O)OC(C)C[N+](=O)[O-] | [CH2]C(C[N+](=O)[O-])OC(C)=O + [H] | 432 |
| bromo | CC(=O)OC(C)CBr | [CH2]C(CBr)OC(C)=O + [H] | 432 |
| trifluoromethyl | CC(=O)OC(C)CC(F)(F)F | [CH2]C(CC(F)(F)F)OC(C)=O + [H] | 432 |
| methylsulfonyl | CC(=O)OC(C)CS(C)(=O)=O | [CH2]C(CS(C)(=O)=O)OC(C)=O + [H] | 432 |
| ethynyl | C#CCC(C)OC(C)=O | C#CCC([CH2])OC(C)=O + [H] | 433 |
| fluoro | CC(=O)OC(C)CF | [CH2]C(CF)OC(C)=O + [H] | 433 |
| amino | CC(=O)OC(C)CN | [CH2]C(CN)OC(C)=O + [H] | 433 |
| cyano | CC(=O)OC(C)CC#N | [CH2]C(CC#N)OC(C)=O + [H] | 434 |
| carbamoyl | CC(=O)OC(C)CC(N)=O | [CH2]C(CC(N)=O)OC(C)=O + [H] | 435 |

| substituent | molecule | product | bond dissociation enthalpy (kJ/mol) |
| --- | --- | --- | --- |
| dimethylamino | CCc1nc(N(C)C)c[nH]1 | CCC1=NC(N(C)C)=C[N]1 + [H] | 328 |
| amino | CCc1nc(N)c[nH]1 | CCC1=NC(N)=C[N]1 + [H] | 336 |
| methoxy | CCc1nc(OC)c[nH]1 | CCC1=NC(OC)=C[N]1 + [H] | 344 |
| methylthio | CCc1nc(SC)c[nH]1 | CCC1=NC(SC)=C[N]1 + [H] | 351 |
| hydroxy | CCc1nc(O)c[nH]1 | CCC1=NC(O)=C[N]1 + [H] | 353 |
| acetamido | CCc1nc(NC(C)=O)c[nH]1 | CCC1=NC(NC(C)=O)=C[N]1 + [H] | 363 |
| phenyl | CCc1nc(-c2ccccc2)c[nH]1 | CCC1=NC(c2ccccc2)=C[N]1 + [H] | 368 |
| vinyl | C=Cc1c[nH]c(CC)n1 | C=CC1=C[N]C(CC)=N1 + [H] | 370 |
| cyclopropyl | CCc1nc(C2CC2)c[nH]1 | CCC1=NC(C2CC2)=C[N]1 + [H] | 370 |
| fluoro | CCc1nc(F)c[nH]1 | CCC1=NC(F)=C[N]1 + [H] | 374 |
| acetoxy | CCc1nc(OC(C)=O)c[nH]1 | CCC1=NC(OC(C)=O)=C[N]1 + [H] | 376 |
| chloro | CCc1nc(Cl)c[nH]1 | CCC1=NC(Cl)=C[N]1 + [H] | 376 |
| bromo | CCc1nc(Br)c[nH]1 | CCC1=NC(Br)=C[N]1 + [H] | 378 |
| ethynyl | C#Cc1c[nH]c(CC)n1 | C#CC1=C[N]C(CC)=N1 + [H] | 380 |
| hydroxymethyl | CCc1nc(CO)c[nH]1 | CCC1=NC(CO)=C[N]1 + [H] | 381 |
| ethyl | CCc1c[nH]c(CC)n1 | CCC1=C[N]C(CC)=N1 + [H] | 382 |
| isopropyl | CCc1nc(C(C)C)c[nH]1 | CCC1=NC(C(C)C)=C[N]1 + [H] | 382 |
| benzyl | CCc1nc(Cc2ccccc2)c[nH]1 | CCC1=NC(Cc2ccccc2)=C[N]1 + [H] | 382 |
| aminomethyl | CCc1nc(CN)c[nH]1 | CCC1=NC(CN)=C[N]1 + [H] | 383 |
| tert-butyl | CCc1nc(C(C)(C)C)c[nH]1 | CCC1=NC(C(C)(C)C)=C[N]1 + [H] | 384 |
| H | CCc1ncc[nH]1 | CCC1=NC=C[N]1 + [H] | 390 |
| acetyl | CCc1nc(C(C)=O)c[nH]1 | CCC1=NC(C(C)=O)=C[N]1 + [H] | 396 |
| carbamoyl | CCc1nc(C(N)=O)c[nH]1 | CCC1=NC(C(N)=O)=C[N]1 + [H] | 397 |
| formyl | CCc1nc(C=O)c[nH]1 | CCC1=NC(C=O)=C[N]1 + [H] | 399 |
| methoxycarbonyl | CCc1nc(C(=O)OC)c[nH]1 | CCC1=NC(C(=O)OC)=C[N]1 + [H] | 400 |
| cyano | CCc1nc(C#N)c[nH]1 | CCC1=NC(C#N)=C[N]1 + [H] | 401 |
| carboxy | CCc1nc(C(=O)O)c[nH]1 | CCC1=NC(C(=O)O)=C[N]1 + [H] | 405 |
| methylsulfonyl | CCc1nc(S(C)(=O)=O)c[nH]1 | CCC1=NC(S(C)(=O)=O)=C[N]1 + [H] | 406 |
| trifluoromethyl | CCc1nc(C(F)(F)F)c[nH]1 | CCC1=NC(C(F)(F)F)=C[N]1 + [H] | 407 |
| nitro | CCc1nc([N+](=O)[O-])c[nH]1 | CCC1=NC([N+](=O)[O-])=C[N]1 + [H] | 407 |

## Proton affinity

| substituent | molecule | product | proton affinity (kJ/mol) |
| --- | --- | --- | --- |
| ethynyl | C#CCOC(=O)c1cccc(S)c1 | C#CC[OH+]C(=O)c1cccc(S)c1 | 752 |
| H | COC(=O)c1cccc(S)c1 | C[OH+]C(=O)c1cccc(S)c1 | 752 |
| hydroxy | O=C(OCO)c1cccc(S)c1 | O=C([OH+]CO)c1cccc(S)c1 | 756 |
| mercapto | O=C(OCS)c1cccc(S)c1 | O=C([OH+]CS)c1cccc(S)c1 | 756 |
| methylsulfonyl | CS(=O)(=O)COC(=O)c1cccc(S)c1 | CS(=O)(=O)C[OH+]C(=O)c1cccc(S)c1 | 759 |
| methyl | CCOC(=O)c1cccc(S)c1 | CC[OH+]C(=O)c1cccc(S)c1 | 764 |
| vinyl | C=CCOC(=O)c1cccc(S)c1 | C=CC[OH+]C(=O)c1cccc(S)c1 | 770 |
| ethyl | CCCOC(=O)c1cccc(S)c1 | CCC[OH+]C(=O)c1cccc(S)c1 | 770 |
| isopropyl | CC(C)COC(=O)c1cccc(S)c1 | CC(C)C[OH+]C(=O)c1cccc(S)c1 | 773 |
| methylthio | CSCOC(=O)c1cccc(S)c1 | CSC[OH+]C(=O)c1cccc(S)c1 | 775 |
| tert-butyl | CC(C)(C)COC(=O)c1cccc(S)c1 | CC(C)(C)C[OH+]C(=O)c1cccc(S)c1 | 777 |
| formyl | O=CCOC(=O)c1cccc(S)c1 | O=CC[OH+]C(=O)c1cccc(S)c1 | 777 |
| acetoxy | CC(=O)OCOC(=O)c1cccc(S)c1 | CC(=O)OC[OH+]C(=O)c1cccc(S)c1 | 780 |
| cyclopropyl | O=C(OCC1CC1)c1cccc(S)c1 | O=C([OH+]CC1CC1)c1cccc(S)c1 | 780 |
| phenyl | O=C(OCc1ccccc1)c1cccc(S)c1 | O=C([OH+]Cc1ccccc1)c1cccc(S)c1 | 781 |
| hydroxymethyl | O=C(OCCO)c1cccc(S)c1 | O=C([OH+]CCO)c1cccc(S)c1 | 784 |
| benzyl | O=C(OCCc1ccccc1)c1cccc(S)c1 | O=C([OH+]CCc1ccccc1)c1cccc(S)c1 | 791 |
| methoxycarbonyl | COC(=O)COC(=O)c1cccc(S)c1 | COC(=O)C[OH+]C(=O)c1cccc(S)c1 | 793 |
| acetyl | CC(=O)COC(=O)c1cccc(S)c1 | CC(=O)C[OH+]C(=O)c1cccc(S)c1 | 800 |